Calculated geometry and vibrations (gas phase, Å, at the energy minimum):

CO[C@H]1C[C@H](C(=O)Br)S[C@@]1(O)[C@@](C)(C#N)NOC=O, C10H13BrN2O5S:

32
C10H13BrN2O5S
C -0.5570 -0.8060 1.9149
O 2.9532 3.2505 -1.8438
H -0.1440 2.5042 -1.9041
H -3.5555 -2.3191 0.0848
H 0.6843 3.0663 0.3078
O -2.3287 -3.6145 1.0792
N -1.2673 -0.5629 2.7943
H 2.0824 -1.2743 2.1540
H -0.4239 -3.1778 0.6276
H 1.1691 -2.7803 2.2045
H -2.8193 0.4731 -1.0872
N -0.2937 -2.3477 0.0465
C 1.3034 2.4041 -0.2941
C -0.2165 0.6013 -0.8605
C 0.3497 -1.3010 0.8644
C 2.5227 3.1678 -0.7471
H 1.1978 -1.6434 -1.3428
O -1.6348 -1.9418 -0.2729
H -3.1095 1.6001 0.2602
C 1.5349 -1.9923 1.5484
O 1.6734 -0.8415 -1.0817
O -1.1894 1.0297 0.0585
H 1.2316 1.4369 -2.2152
H -0.6654 -0.0310 -1.6331
S 1.8488 1.0211 0.7791
H 2.2032 -2.4076 0.7994
C 0.5353 1.7813 -1.4537
C 0.8603 -0.2092 -0.1183
H -2.3468 2.1819 -1.2331
Br 3.3969 4.0831 0.7477
C -2.5665 -2.6887 0.3602
C -2.4285 1.3377 -0.5437

Harmonic vibrations (cm^-1): 26, 34, 52, 62, 71, 80, 86, 106, 130, 148, 166, 175, 207, 210, 225, 245, 261, 274, 312, 318, 328, 357, 369, 379, 408, 439, 458, 463, 523, 539, 562, 581, 618, 656, 693, 723, 787, 804, 836, 889, 908, 922, 971, 1003, 1019, 1023, 1034, 1060, 1071, 1096, 1112, 1142, 1150, 1169, 1184, 1197, 1227, 1234, 1254, 1269, 1284, 1325, 1363, 1372, 1380, 1390, 1416, 1478, 1485, 1491, 1495, 1505, 1514, 1518, 1793, 1849, 2287, 3005, 3033, 3058, 3065, 3079, 3101, 3111, 3139, 3141, 3147, 3162, 3413, 3704
Zero-point energy: 6.432 eV
Entropy at 298.15 K (vibrations below 60 cm^-1 counted as 60): 622.4 J/(mol K)
Rotational constants (GHz): 0.641, 0.145, 0.139

CO[C@H]1C[C@H](C(=O)N[C@@]2(C(F)(F)F)CO2)CO1, C9H12F3NO4:

29
C9H12F3NO4
H -3.1232 -2.5709 -1.1565
C 1.7224 2.2560 2.6539
H -0.6003 1.9366 -1.8328
H -3.0565 -3.0873 -2.8578
C -0.8134 -1.3015 -1.3334
F 1.9598 -1.3329 2.2671
H 1.1089 -0.3323 -1.6645
C 0.5104 1.5541 -0.0919
C 1.4559 0.9464 2.0818
C 0.0546 -0.1610 -1.8716
O -1.5380 -0.7616 -0.2384
O -1.6620 -1.7141 -2.3590
H -0.2592 -2.1541 -0.9340
F 3.1964 -0.1502 0.9577
H -2.1226 1.1141 0.3227
O 0.9579 1.2664 3.3633
C -0.4749 1.1007 -1.1509
H 2.6985 2.4622 3.0697
H -1.8375 -3.6718 -1.7034
C 2.5218 -0.1278 2.1089
H -0.0793 -0.0903 -2.9472
C -1.8006 0.6027 -0.5806
H 1.1546 3.0892 2.2699
H -2.5873 0.6573 -1.3343
N 0.5219 0.7743 1.0408
H -0.0817 -0.0369 1.0641
O 1.2467 2.5050 -0.2512
F 3.3920 0.0510 3.0949
C -2.4652 -2.8234 -1.9873

Harmonic vibrations (cm^-1): 21, 34, 40, 53, 73, 100, 128, 165, 176, 203, 232, 238, 279, 295, 337, 358, 394, 414, 459, 486, 530, 579, 581, 603, 646, 677, 738, 759, 794, 805, 864, 876, 889, 940, 948, 957, 991, 1023, 1050, 1067, 1087, 1100, 1122, 1144, 1152, 1185, 1187, 1191, 1204, 1236, 1243, 1251, 1258, 1294, 1316, 1355, 1360, 1392, 1396, 1407, 1435, 1479, 1494, 1499, 1520, 1522, 1536, 1563, 1768, 3020, 3052, 3058, 3088, 3098, 3128, 3134, 3145, 3147, 3157, 3253, 3538
Zero-point energy: 6.033 eV
Entropy at 298.15 K (vibrations below 60 cm^-1 counted as 60): 538.8 J/(mol K)
Rotational constants (GHz): 0.849, 0.277, 0.249

CO[C@H]1C[C@@H](C(=O)N[C@]2(C(F)(F)F)CO2)CO1, C9H12F3NO4:

29
C9H12F3NO4
C -2.5130 0.7731 -1.7525
C 2.5788 1.8686 1.2883
H 3.6275 2.1295 1.2665
N 0.8898 0.3352 0.2645
H -3.1753 0.2537 -2.4477
C -1.7286 -0.6190 1.4961
O -2.6899 -0.9472 0.4905
H -1.0811 -3.1043 -0.0901
H -0.3311 -2.2387 1.9277
O 1.7571 2.5860 0.3516
F 2.0761 1.0652 -2.1987
H 2.1288 1.6844 2.2515
H -3.0954 1.1443 -0.9107
O -1.4816 -0.1001 -1.3115
H -2.1697 -0.8619 2.4578
C 1.9879 1.2071 0.1364
F 3.8509 1.7731 -1.1992
C 2.8240 0.9369 -1.0961
O 1.6625 -0.8144 2.0738
H -1.5068 0.4495 1.4637
H 0.1506 0.3911 -0.4291
H -2.6649 -1.7782 -1.3384
C -0.4671 -1.4591 1.1848
H -2.0277 1.5991 -2.2623
H 0.0488 -2.0120 -0.8981
C -0.7830 -2.0650 -0.2000
C -1.9764 -1.2559 -0.6725
F 3.3031 -0.3075 -1.0786
C 0.8058 -0.6333 1.2321

Harmonic vibrations (cm^-1): 20, 34, 51, 68, 73, 106, 139, 149, 189, 201, 226, 237, 261, 302, 333, 374, 390, 414, 452, 491, 517, 564, 580, 610, 679, 681, 733, 757, 777, 801, 855, 874, 892, 946, 963, 983, 1006, 1025, 1052, 1074, 1083, 1102, 1122, 1146, 1149, 1184, 1189, 1194, 1208, 1237, 1242, 1256, 1279, 1307, 1328, 1342, 1361, 1391, 1401, 1406, 1436, 1480, 1493, 1498, 1521, 1529, 1538, 1596, 1763, 3030, 3047, 3073, 3092, 3107, 3124, 3140, 3144, 3147, 3158, 3252, 3465
Zero-point energy: 6.040 eV
Entropy at 298.15 K (vibrations below 60 cm^-1 counted as 60): 536.7 J/(mol K)
Rotational constants (GHz): 0.771, 0.322, 0.284

CO[C@@H]1C[C@@H](C(=O)O)[C@@H](C(F)F)C1, C8H12F2O3:

25
C8H12F2O3
C -0.3860 -0.5877 -1.3209
H 1.5890 0.8053 0.3413
O 0.3515 2.4281 0.5190
C 0.5342 1.0653 0.2000
C -1.1676 -0.6974 -0.0048
H -1.0097 -0.7597 -2.1945
H 0.7610 3.8294 1.9132
H 2.0114 2.5753 1.7489
F -2.3360 -2.0521 1.5018
O 1.3852 -1.9931 -0.4591
H 0.4850 2.2095 2.5825
H 1.9715 -2.2778 -2.6314
O 1.1848 -1.7185 -2.6704
C 0.7983 -1.5148 -1.3981
H -2.1312 -0.2118 -0.1717
H 0.9226 1.0721 -1.9626
C 0.1230 0.8606 -1.2563
H -0.7072 1.5356 -1.4660
C 0.9345 2.7689 1.7576
H -1.0060 0.6694 1.6881
H -0.6082 -2.6772 0.7377
C -0.3548 0.1044 1.0243
C -1.4798 -2.0982 0.4442
H 0.2539 -0.5632 1.6324
F -2.1193 -2.7724 -0.5552

Harmonic vibrations (cm^-1): 33, 45, 64, 93, 122, 147, 162, 211, 216, 278, 321, 344, 386, 442, 464, 518, 570, 579, 619, 645, 758, 786, 825, 870, 893, 956, 996, 1012, 1036, 1086, 1101, 1113, 1141, 1159, 1166, 1179, 1188, 1204, 1214, 1243, 1264, 1289, 1304, 1328, 1330, 1346, 1365, 1406, 1410, 1440, 1452, 1481, 1487, 1500, 1503, 1517, 1802, 3000, 3007, 3059, 3061, 3067, 3073, 3119, 3126, 3129, 3137, 3143, 3764
Zero-point energy: 5.523 eV
Entropy at 298.15 K (vibrations below 60 cm^-1 counted as 60): 475.5 J/(mol K)
Rotational constants (GHz): 0.971, 0.605, 0.433

CO[C@H]1C[C@@H](C(=O)O)C[C@H]1F, C7H11FO3:

22
C7H11FO3
C -0.0446 -1.0263 0.4146
H -3.2345 1.4810 2.1521
C 1.5384 -1.8235 -1.3824
C -2.2704 1.6248 1.6748
O 1.6081 -1.6787 -2.5737
H 2.0915 -0.7630 0.3353
C -0.4908 0.3690 0.8148
H 0.1875 0.7713 1.5848
H 0.0977 -1.6898 1.2620
H 1.0529 0.6034 -2.0688
O -1.8046 0.3489 1.2903
H -1.5843 2.0952 2.3864
H 1.8731 -3.6560 -1.4974
H -2.3953 2.2811 0.8109
C 1.0811 0.6513 -0.9825
C 1.2551 -0.7522 -0.3652
H -0.8080 -1.4511 -0.2380
O 1.7084 -3.0234 -0.7870
C -0.2455 1.1815 -0.4577
F -1.2568 0.8865 -1.3655
H 1.8985 1.3103 -0.6959
H -0.2575 2.2600 -0.3117

Harmonic vibrations (cm^-1): 26, 41, 79, 109, 178, 220, 242, 264, 295, 367, 416, 456, 548, 593, 611, 642, 696, 757, 808, 872, 898, 975, 1004, 1026, 1031, 1055, 1110, 1137, 1175, 1176, 1188, 1199, 1232, 1251, 1278, 1292, 1316, 1328, 1342, 1363, 1389, 1406, 1421, 1483, 1484, 1502, 1505, 1518, 1818, 2946, 3001, 3061, 3067, 3074, 3079, 3101, 3137, 3147, 3148, 3773
Zero-point energy: 4.938 eV
Entropy at 298.15 K (vibrations below 60 cm^-1 counted as 60): 433.0 J/(mol K)
Rotational constants (GHz): 2.325, 0.651, 0.573

CO[C@H]1C[C@@H](C(=O)O)C[C@@H]1F, C7H11FO3:

22
C7H11FO3
C -1.2372 0.1832 -0.4110
C 0.8700 0.9065 0.4968
H 1.2960 1.7995 0.9554
C -0.6130 0.7511 0.8594
O 1.3508 -1.0702 1.8149
C 1.6991 -0.2424 1.0133
H -0.6892 0.5763 -2.4916
C -0.5370 0.9842 -1.4954
C 0.9156 1.0220 -1.0522
O 2.9451 -0.2276 0.4935
H -1.1937 -3.0723 -0.1380
H 3.4126 -0.9709 0.8945
H -1.0402 -1.9757 1.2439
H -0.7581 0.1232 1.7339
O -0.8553 -1.1548 -0.6574
H -2.3251 0.2911 -0.4478
H 1.3908 1.9393 -1.3897
F -1.0603 2.2771 -1.4799
H 1.4515 0.1833 -1.4889
C -1.4403 -2.0831 0.2353
H -2.5274 -1.9666 0.2560
H -1.0548 1.7268 1.0550

Harmonic vibrations (cm^-1): 30, 73, 111, 126, 193, 200, 228, 275, 357, 365, 438, 466, 480, 557, 614, 700, 766, 780, 820, 856, 900, 954, 970, 981, 1038, 1067, 1095, 1102, 1155, 1173, 1188, 1193, 1214, 1247, 1258, 1298, 1307, 1320, 1337, 1362, 1372, 1402, 1407, 1475, 1485, 1487, 1504, 1522, 1809, 3012, 3038, 3072, 3087, 3092, 3094, 3120, 3144, 3147, 3148, 3773
Zero-point energy: 4.946 eV
Entropy at 298.15 K (vibrations below 60 cm^-1 counted as 60): 425.8 J/(mol K)
Rotational constants (GHz): 1.466, 0.985, 0.711